# Computed bonds broken and formed (isolated molecules, 298.15 K, bond dissociation enthalpies in kcal/mol, machine-learned potential, ±0.6 kcal/mol)

N#Cc1ccc(C2C(=O)OCC2N)cc1 + methane, C -> Cc1ccc(C#N)cc1 + NC1COC(=O)C1: ΔH 3.2 kcal/mol
  broken: C-C in N#Cc1ccc(C2C(=O)OCC2N)cc1 98.8, C-H in methane, C 104.7
  formed: C-C in Cc1ccc(C#N)cc1 104.2, C-H in NC1COC(=O)C1 96.1